Bonds broken and formed (calculated, gas phase, 298.15 K, bond dissociation enthalpies in kJ/mol, ±2 kJ/mol):

O=C(CC(F)(F)F)OCF + water, O -> O=C(CO)OCF + fluoroform, FC(F)F: ΔH 58.9 kJ/mol
  broken: C-C in O=C(CC(F)(F)F)OCF 386.1, O-H in water, O 496.4
  formed: C-O in O=C(CO)OCF 377.5, C-H in fluoroform, FC(F)F 446.1